Bond lengths and angles, computed (isolated molecules, atoms numbered as in the SMILES, hydrogens last)

**C/C(=C\P(C)C)C1CC1**

bond	length (Å)
C1-C2	1.501
C2=C3	1.342
C3-P4	1.814
P4-C5	1.840
P4-C6	1.840
C2-C7	1.489
C7-C8	1.497
C8-C9	1.504
C9-C7	1.510

angle	value (degrees)
C1-C2-C3	124.2
C1-C2-C7	113.5
C3-C2-C7	122.3
C2-C3-P4	125.8
C3-P4-C5	98.4
C3-P4-C6	98.5
C5-P4-C6	98.2
C2-C7-C8	123.1
C2-C7-C9	118.9
C8-C7-C9	60.0
C7-C8-C9	60.4
C8-C9-C7	59.5

**C[C@H](CN)OC(=O)CCC#N**

bond	length (Å)
C1-C2	1.512
C2-C3	1.511
C3-N4	1.457
C2-O5	1.453
O5-C6	1.338
C6=O7	1.205
C6-C8	1.507
C8-C9	1.524
C9-C10	1.462
C10#N11	1.156

angle	value (degrees)
C1-C2-C3	113.0
C1-C2-O5	109.7
C3-C2-O5	105.2
C2-C3-N4	110.3
C2-O5-C6	116.4
O5-C6-O7	124.8
O5-C6-C8	110.7
O7-C6-C8	124.5
C6-C8-C9	110.9
C8-C9-C10	111.0
C9-C10-N11	178.6